**Reaction enthalpies from bond strengths, calculated (isolated molecules, 298.15 K, bond dissociation enthalpies in kJ/mol, ±2 kJ/mol)**

NCc1nc2ccc([N+](=O)[O-])cc2[nH]1 + hydrogen ([H][H]) -> ammonia (N) + Cc1nc2ccc([N+](=O)[O-])cc2[nH]1; broken N-C in NCc1nc2ccc([N+](=O)[O-])cc2[nH]1 320, H-H in hydrogen ([H][H]) 435; formed N-H in ammonia (N) 449, C-H in Cc1nc2ccc([N+](=O)[O-])cc2[nH]1 381; ΔH 755 - 830 = -75 kJ/mol